**Conformers (calculated, isolated molecules, atoms numbered as in the SMILES, hydrogens last, ±0.1 kcal/mol)**

C=Cc1cc[nH]n1

conformer: shape | ΔE (kcal/mol)
1: C1-C2-C3-C4 1° | 0.00
2: C1-C2-C3-C4 -180° | 0.88

C=C(/C=C\NC(C)=O)CC#N

1: C1-C2-C3-C4 -44°; C3-C4-N5-C6 -176°; C4-N5-C6-C7 179°; C1-C2-C9-C10 0° | 0.00
2: C1-C2-C3-C4 -44°; C3-C4-N5-C6 -177°; C4-N5-C6-C7 175°; C1-C2-C9-C10 115° | 0.90
3: C1-C2-C3-C4 43°; C3-C4-N5-C6 177°; C4-N5-C6-C7 -177°; C1-C2-C9-C10 -118° | 0.91
4: C1-C2-C3-C4 43°; C3-C4-N5-C6 177°; C4-N5-C6-C7 -175°; C1-C2-C9-C10 122° | 0.94
5: C1-C2-C3-C4 -42°; C3-C4-N5-C6 -178°; C4-N5-C6-C7 -3°; C1-C2-C9-C10 122° | 2.43

NCCCO[C@@H]1S[C@@H](COC(F)(F)F)CNC[C@@H]1CBr

1: H21-N1-C2-C3 76°; N1-C2-C3-C4 -64°; C2-C3-C4-O5 -177°; C3-C4-O5-C6 -179°; C4-O5-C6-S7 -78° | 0.00
2: H21-N1-C2-C3 175°; N1-C2-C3-C4 179°; C2-C3-C4-O5 62°; C3-C4-O5-C6 177°; C4-O5-C6-S7 -73° | 1.04
3: H21-N1-C2-C3 -55°; N1-C2-C3-C4 175°; C2-C3-C4-O5 83°; C3-C4-O5-C6 -89°; C4-O5-C6-S7 -65° | 1.14
4: H21-N1-C2-C3 175°; N1-C2-C3-C4 -63°; C2-C3-C4-O5 -179°; C3-C4-O5-C6 -178°; C4-O5-C6-S7 -71° | 1.15
5: H21-N1-C2-C3 60°; N1-C2-C3-C4 176°; C2-C3-C4-O5 168°; C3-C4-O5-C6 72°; C4-O5-C6-S7 -93° | 1.29

NCCCO[C@@H]1S[C@@H](COC(F)(F)F)CNC[C@H]1CBr

1: H21-N1-C2-C3 -67°; N1-C2-C3-C4 180°; C2-C3-C4-O5 -67°; C3-C4-O5-C6 -171°; C4-O5-C6-S7 -67° | 0.00
2: H21-N1-C2-C3 -176°; N1-C2-C3-C4 179°; C2-C3-C4-O5 -62°; C3-C4-O5-C6 -81°; C4-O5-C6-S7 -75° | 0.70
3: H21-N1-C2-C3 -53°; N1-C2-C3-C4 -56°; C2-C3-C4-O5 -56°; C3-C4-O5-C6 176°; C4-O5-C6-S7 -69° | 0.88
4: H21-N1-C2-C3 -66°; N1-C2-C3-C4 -76°; C2-C3-C4-O5 62°; C3-C4-O5-C6 178°; C4-O5-C6-S7 -68°; hydrogen bond N1-H···O5 2.27 Å | 0.95
5: H21-N1-C2-C3 -66°; N1-C2-C3-C4 -178°; C2-C3-C4-O5 -172°; C3-C4-O5-C6 -64°; C4-O5-C6-S7 -59° | 1.14

NCCCO[C@@H]1S[C@H](COC(F)(F)F)CNC[C@@H]1CBr

1: H21-N1-C2-C3 49°; N1-C2-C3-C4 -77°; C2-C3-C4-O5 62°; C3-C4-O5-C6 -180°; C4-O5-C6-S7 -79°; hydrogen bond N1-H···O5 2.27 Å | 0.00
2: H21-N1-C2-C3 79°; N1-C2-C3-C4 -60°; C2-C3-C4-O5 -64°; C3-C4-O5-C6 160°; C4-O5-C6-S7 -79° | 0.12
3: H21-N1-C2-C3 176°; N1-C2-C3-C4 -179°; C2-C3-C4-O5 -67°; C3-C4-O5-C6 176°; C4-O5-C6-S7 -77° | 1.10
4: H21-N1-C2-C3 56°; N1-C2-C3-C4 68°; C2-C3-C4-O5 -175°; C3-C4-O5-C6 -80°; C4-O5-C6-S7 -76° | 3.24

NCCCO[C@@H]1S[C@H](COC(F)(F)F)CNC[C@H]1CBr

1: H21-N1-C2-C3 -64°; N1-C2-C3-C4 56°; C2-C3-C4-O5 55°; C3-C4-O5-C6 -175°; C4-O5-C6-S7 -81° | 0.00
2: H21-N1-C2-C3 -169°; N1-C2-C3-C4 55°; C2-C3-C4-O5 60°; C3-C4-O5-C6 -120°; C4-O5-C6-S7 -69° | 0.27
3: H21-N1-C2-C3 -61°; N1-C2-C3-C4 180°; C2-C3-C4-O5 -66°; C3-C4-O5-C6 175°; C4-O5-C6-S7 -83° | 2.29
4: H21-N1-C2-C3 64°; N1-C2-C3-C4 59°; C2-C3-C4-O5 173°; C3-C4-O5-C6 173°; C4-O5-C6-S7 -81° | 3.48
5: H21-N1-C2-C3 -178°; N1-C2-C3-C4 178°; C2-C3-C4-O5 178°; C3-C4-O5-C6 176°; C4-O5-C6-S7 -76° | 3.67